**Calculated molecules in contact (isolated molecules, best geometry found, against the relaxed molecules far apart, machine-learned potential, ±0.4 kJ/mol)**

| pair | energy gained on contact (kJ/mol) | closest contact |
| --- | --- | --- |
| COC(=S)CCl with OC=O | 31.7 | H···O 2.20 Å |

16
COC(=S)CCl and OC=O, energy gained on contact 31.7 kJ/mol
C 2.717 -0.104 -1.705
O 1.941 -0.808 -0.727
C 0.777 -0.295 -0.373
S 0.112 1.062 -0.996
C 0.143 -1.129 0.703
Cl 0.755 -0.568 2.284
H 3.621 -0.689 -1.822
H 2.165 -0.041 -2.640
H 2.938 0.898 -1.348
H 0.438 -2.168 0.593
H -0.934 -1.013 0.710
O -2.534 1.816 0.822
C -3.252 0.791 1.266
O -3.000 -0.372 1.086
H -1.768 1.474 0.319
H -4.120 1.147 1.827